# Calculated proton affinities (gas phase, 298.15 K, ±0.5 kcal/mol)

## CCC1CCCCC1N

ion formed,atom,proton affinity (kcal/mol)
CCC1CCCCC1[NH3+],N,225.4

## CCC1CCCCC1N(C)C

ion formed,atom,proton affinity (kcal/mol)
CCC1CCCCC1[NH+](C)C,N,235.7

## CCC1CCCCC1NC(C)=O

ion formed,atom,proton affinity (kcal/mol)
CCC1CCCCC1NC(C)=[OH+],O,219.4

## CCC1CCCCC1OC(C)=O

ion formed,atom,proton affinity (kcal/mol)
CCC1CCCCC1OC(C)=[OH+],O,204.2
CCC1CCCCC1[OH+]C(C)=O,O,187.3

## CCC1CCCCC1S

ion formed,atom,proton affinity (kcal/mol)
CCC1CCCCC1[SH2+],S,197.1

## CCC1CCCCC1S(C)(=O)=O

ion formed,atom,proton affinity (kcal/mol)
CCC1CCCCC1S(C)(=O)=[OH+],O,199.9